Effects of one substituent, calculated (gas phase, 298.15 K, ±0.5 kcal/mol):

Bond dissociation enthalpy

substituent,molecule,product,bond dissociation enthalpy (kcal/mol)
acetyl,CC(=O)CC#CCC(C)=O,CC(=O)[CH]C#CCC(C)=O + [H],83.8
methylsulfonyl,CC(=O)CC#CCS(C)(=O)=O,CC(=O)[CH]C#CCS(C)(=O)=O + [H],84.5
hydroxymethyl,CC(=O)CC#CCCO,CC(=O)[CH]C#CCCO + [H],83.4
acetoxy,CC(=O)CC#CCOC(C)=O,CC(=O)[CH]C#CCOC(C)=O + [H],84.0
acetamido,CC(=O)CC#CCNC(C)=O,CC(=O)[CH]C#CCNC(C)=O + [H],84.0

substituent,molecule,product,bond dissociation enthalpy (kcal/mol)
4-chlorophenyl,C=CC(OC(=O)Cc1ccc(Cl)cc1)C(N)=O,C=CC(OC(=O)[CH]c1ccc(Cl)cc1)C(N)=O + [H],85.6
4-aminophenyl,C=CC(OC(=O)Cc1ccc(N)cc1)C(N)=O,C=CC(OC(=O)[CH]c1ccc(N)cc1)C(N)=O + [H],84.2
mercapto,C=CC(OC(=O)CS)C(N)=O,C=CC(OC(=O)[CH]S)C(N)=O + [H],85.5
methylsulfonyl,C=CC(OC(=O)CS(C)(=O)=O)C(N)=O,C=CC(OC(=O)[CH]S(C)(=O)=O)C(N)=O + [H],103.9
methoxycarbonyl,C=CC(OC(=O)CC(=O)OC)C(N)=O,C=CC(OC(=O)[CH]C(=O)OC)C(N)=O + [H],96.3

Proton affinity

substituent,molecule,product,proton affinity (kcal/mol)
cyano,N#CCOC(=O)O,N#CC[OH+]C(=O)O,156.7
4-pyridyl,O=C(O)OCc1ccncc1,O=C(O)[OH+]Cc1ccncc1,172.1
fluoro,O=C(O)OCF,O=C(O)[OH+]CF,161.9
isopropenyl,C=C(C)COC(=O)O,C=C(C)C[OH+]C(=O)O,176.1
cyclopropyl,O=C(O)OCC1CC1,O=C(O)[OH+]CC1CC1,177.6